Conformers (computed, isolated molecules, atoms numbered as in the SMILES, hydrogens last, machine-learned potential, ±0.4 kJ/mol)

**COC[C@H](CC=O)CC(=O)OC**

| conformer | shape | relative energy (kJ/mol) |
| --- | --- | --- |
| 1 | C1-O2-C3-C4 -179°; O2-C3-C4-C5 176°; C3-C4-C5-C6 165°; C4-C5-C6-O7 -2°; C3-C4-C8-C9 57° | 0.0 |
| 2 | C1-O2-C3-C4 179°; O2-C3-C4-C5 62°; C3-C4-C5-C6 73°; C4-C5-C6-O7 4°; C3-C4-C8-C9 -168° | 0.5 |
| 3 | C1-O2-C3-C4 -180°; O2-C3-C4-C5 -176°; C3-C4-C5-C6 68°; C4-C5-C6-O7 -123°; C3-C4-C8-C9 -168° | 1.8 |
| 4 | C1-O2-C3-C4 171°; O2-C3-C4-C5 -62°; C3-C4-C5-C6 65°; C4-C5-C6-O7 -139°; C3-C4-C8-C9 -168° | 2.3 |
| 5 | C1-O2-C3-C4 -177°; O2-C3-C4-C5 -60°; C3-C4-C5-C6 166°; C4-C5-C6-O7 109°; C3-C4-C8-C9 -71° | 3.7 |

**O=S(=O)(Nc1ccccc1)[C@H]1OCC[C@H]2CCSC[C@H]21**

| conformer | shape | relative energy (kJ/mol) |
| --- | --- | --- |
| 1 | O1-S2-N4-C5 -59°; S2-N4-C5-C6 63°; O1-S2-C11-O12 173°; S2 on C11 equatorial; C16 on C15 equatorial; C19 on C20 axial; C14 on C15 axial; C11 on C20 equatorial | 0.0 |
| 2 | O1-S2-N4-C5 148°; S2-N4-C5-C6 -147°; O1-S2-C11-O12 177°; S2 on C11 equatorial; C16 on C15 equatorial; C19 on C20 axial; C14 on C15 axial; C11 on C20 equatorial | 11.2 |
| 3 | O1-S2-N4-C5 -28°; S2-N4-C5-C6 171°; O1-S2-C11-O12 69°; S2 on C11 equatorial; C16 on C15 equatorial; C19 on C20 axial; C14 on C15 axial; C11 on C20 equatorial | 15.5 |
| 4 | O1-S2-N4-C5 169°; S2-N4-C5-C6 -118°; O1-S2-C11-O12 -55° | 18.1 |
| 5 | O1-S2-N4-C5 76°; S2-N4-C5-C6 -104°; O1-S2-C11-O12 72°; S2 on C11 equatorial; C16 on C15 equatorial; C19 on C20 axial; C14 on C15 axial; C11 on C20 equatorial | 20.7 |

**O=S(=O)(Nc1ccccc1)[C@H]1OCC[C@@H]2CCSC[C@H]21**

| conformer | shape | relative energy (kJ/mol) |
| --- | --- | --- |
| 1 | O1-S2-N4-C5 -55°; S2-N4-C5-C6 68°; O1-S2-C11-O12 -123°; S2 on C11 axial; C16 on C15 equatorial; C19 on C20 equatorial; C14 on C15 equatorial; C11 on C20 equatorial | 0.0 |
| 2 | O1-S2-N4-C5 -55°; S2-N4-C5-C6 -113°; O1-S2-C11-O12 166° | 6.3 |
| 3 | O1-S2-N4-C5 176°; S2-N4-C5-C6 -116°; O1-S2-C11-O12 -58° | 6.4 |
| 4 | O1-S2-N4-C5 -54°; S2-N4-C5-C6 -112°; O1-S2-C11-O12 166° | 12.8 |
| 5 | O1-S2-N4-C5 152°; S2-N4-C5-C6 -73°; O1-S2-C11-O12 159° | 18.9 |

**C#CCOC(=O)CS**

| conformer | shape | relative energy (kJ/mol) |
| --- | --- | --- |
| 1 | C2-C3-O4-C5 178°; C3-O4-C5-O6 2°; O4-C5-C7-S8 74°; C5-C7-S8-H14 -66° | 0.0 |
| 2 | C2-C3-O4-C5 -80°; C3-O4-C5-O6 -3°; O4-C5-C7-S8 146°; C5-C7-S8-H14 44° | 0.4 |
| 3 | C2-C3-O4-C5 178°; C3-O4-C5-O6 1°; O4-C5-C7-S8 -149°; C5-C7-S8-H14 -42° | 0.6 |
| 4 | C2-C3-O4-C5 -83°; C3-O4-C5-O6 -5°; O4-C5-C7-S8 -79°; C5-C7-S8-H14 64° | 0.9 |
| 5 | C2-C3-O4-C5 -81°; C3-O4-C5-O6 0°; O4-C5-C7-S8 -152°; C5-C7-S8-H14 -41° | 1.5 |

**N=C(O)CBr**

| conformer | shape | relative energy (kJ/mol) |
| --- | --- | --- |
| 1 | N1-C2-O3-H7 0°; N1-C2-C4-Br5 -1° | 0.0 |
| 2 | N1-C2-O3-H7 -167°; N1-C2-C4-Br5 138° | 10.1 |
| 3 | N1-C2-O3-H7 -3°; N1-C2-C4-Br5 110° | 16.7 |
| 4 | N1-C2-O3-H7 168°; N1-C2-C4-Br5 -140° | 23.2 |
| 5 | N1-C2-O3-H7 -180°; N1-C2-C4-Br5 1° | 28.7 |

**C#CCCN(C=O)Cc1ccc(C(F)(F)F)cc1**

| conformer | shape | relative energy (kJ/mol) |
| --- | --- | --- |
| 1 | C2-C3-C4-N5 62°; C3-C4-N5-C6 78°; C4-N5-C6-O7 0°; C4-N5-C8-C9 -66°; N5-C8-C9-C10 134° | 0.0 |
| 2 | C2-C3-C4-N5 58°; C3-C4-N5-C6 -113°; C4-N5-C6-O7 180°; C4-N5-C8-C9 61°; N5-C8-C9-C10 -124° | 1.4 |
| 3 | C2-C3-C4-N5 -60°; C3-C4-N5-C6 108°; C4-N5-C6-O7 176°; C4-N5-C8-C9 -76°; N5-C8-C9-C10 113° | 1.4 |
| 4 | C2-C3-C4-N5 179°; C3-C4-N5-C6 -98°; C4-N5-C6-O7 175°; C4-N5-C8-C9 -80°; N5-C8-C9-C10 -59° | 2.2 |